# Calculated reaction enthalpies from bond strengths (gas phase, 298.15 K, bond dissociation enthalpies in kJ/mol, ±3 kJ/mol)

CC(C)CC(=O)c1cccc(C(C)(C)C)c1 + chlorine, ClCl → hydrogen chloride, Cl + CC(C)CC(=O)c1cccc(C(C)(C)CCl)c1: ΔH -119 kJ/mol
  broken: H-C in CC(C)CC(=O)c1cccc(C(C)(C)C)c1 429, Cl-Cl in chlorine, ClCl 242
  formed: H-Cl in hydrogen chloride, Cl 431, C-Cl in CC(C)CC(=O)c1cccc(C(C)(C)CCl)c1 359

NC(=O)C(NC(=O)c1ccccc1)C(F)(F)F + water, O → O=C(NC(C(=O)O)C(F)(F)F)c1ccccc1 + ammonia, N: ΔH 18 kJ/mol
  broken: C-N in NC(=O)C(NC(=O)c1ccccc1)C(F)(F)F 431, O-H in water, O 496
  formed: C-O in O=C(NC(C(=O)O)C(F)(F)F)c1ccccc1 460, N-H in ammonia, N 449

NC(C(=O)O)c1ccc([N+](=O)[O-])cc1 + ammonia, N → NC(N)C(=O)O + nitrobenzene, O=[N+]([O-])c1ccccc1: ΔH 26 kJ/mol
  broken: C-C in NC(C(=O)O)c1ccc([N+](=O)[O-])cc1 343, N-H in ammonia, N 449
  formed: C-N in NC(N)C(=O)O 292, C-H in nitrobenzene, O=[N+]([O-])c1ccccc1 474

CN(C)C1CCCC1C(C)(C)C + hydrogen, [H][H] → CC(C)C1CCCC1N(C)C + methane, C: ΔH -52 kJ/mol
  broken: C-C in CN(C)C1CCCC1C(C)(C)C 353, H-H in hydrogen, [H][H] 435
  formed: C-H in CC(C)C1CCCC1N(C)C 402, C-H in methane, C 438